**Conformers, computed (gas phase, atoms numbered as in the SMILES, hydrogens last, from a machine-learned potential, ±0.4 kJ/mol)**

**CC(=O)OCC(=O)/N=C\[S@](C)=O**

{"conformer": "1", "shape": "C1-C2-O4-C5 -179°; C2-O4-C5-C6 92°; O4-C5-C6-O7 135°; C5-C6-N8-C9 -99°; N8-C9-S10-C11 124°", "energy_above_the_lowest_kj_per_mol": 0.00}
{"conformer": "2", "shape": "C1-C2-O4-C5 -178°; C2-O4-C5-C6 89°; O4-C5-C6-O7 178°; C5-C6-N8-C9 103°; N8-C9-S10-C11 97°", "energy_above_the_lowest_kj_per_mol": 2.15}
{"conformer": "3", "shape": "C1-C2-O4-C5 176°; C2-O4-C5-C6 -69°; O4-C5-C6-O7 -13°; C5-C6-N8-C9 -132°; N8-C9-S10-C11 -97°", "energy_above_the_lowest_kj_per_mol": 2.87}
{"conformer": "4", "shape": "C1-C2-O4-C5 179°; C2-O4-C5-C6 65°; O4-C5-C6-O7 -166°; C5-C6-N8-C9 -129°; N8-C9-S10-C11 -97°", "energy_above_the_lowest_kj_per_mol": 3.60}
{"conformer": "5", "shape": "C1-C2-O4-C5 -174°; C2-O4-C5-C6 75°; O4-C5-C6-O7 -3°; C5-C6-N8-C9 -143°; N8-C9-S10-C11 -98°", "energy_above_the_lowest_kj_per_mol": 5.19}

**C=C[C@H](S/C=C/C)C(F)(F)F**

{"conformer": "1", "shape": "C1-C2-C3-S4 -113°; C2-C3-S4-C5 -49°; C3-S4-C5-C6 126°; C2-C3-C8-F9 -57°", "energy_above_the_lowest_kj_per_mol": 0.00}
{"conformer": "2", "shape": "C1-C2-C3-S4 -113°; C2-C3-S4-C5 69°; C3-S4-C5-C6 135°; C2-C3-C8-F9 -177°", "energy_above_the_lowest_kj_per_mol": 0.10}
{"conformer": "3", "shape": "C1-C2-C3-S4 -121°; C2-C3-S4-C5 157°; C3-S4-C5-C6 -129°; C2-C3-C8-F9 178°", "energy_above_the_lowest_kj_per_mol": 0.91}

**COC(=O)/C=C(/Oc1ccccc1)C1CC1**

{"conformer": "1", "shape": "C1-O2-C3-O4 0°; O2-C3-C5-C6 180°; C5-C6-O7-C8 1°; C6-O7-C8-C9 -93°; C5-C6-C14-C15 145°", "energy_above_the_lowest_kj_per_mol": 0.00}
{"conformer": "2", "shape": "C1-O2-C3-O4 1°; O2-C3-C5-C6 2°; C5-C6-O7-C8 -4°; C6-O7-C8-C9 -84°; C5-C6-C14-C15 -146°", "energy_above_the_lowest_kj_per_mol": 10.21}

**CS[C@]1(Oc2ccccc2)C[C@H](S)[C@H]2COCN[C@]2(C(F)(F)F)C1**

{"conformer": "1", "shape": "C1-S2-C3-O4 -57°; S2-C3-O4-C5 -69°; C3-O4-C5-C6 85°; C11-C12-S13-H36 -61°; N18-C19-C20-F21 164°; S2 on C3 equatorial; O4 on C3 axial; S13 on C12 equatorial; C15 on C14 equatorial; N18 on C19 equatorial; C20 on C19 axial; C12 on C14 equatorial; C20 on C19 axial; C24 on C19 equatorial", "energy_above_the_lowest_kj_per_mol": 0.00}
{"conformer": "2", "shape": "C1-S2-C3-O4 -54°; S2-C3-O4-C5 -72°; C3-O4-C5-C6 80°; C11-C12-S13-H36 -61°; N18-C19-C20-F21 -73°; S2 on C3 equatorial; O4 on C3 axial; S13 on C12 equatorial; C15 on C14 equatorial; N18 on C19 equatorial; C20 on C19 axial; C12 on C14 equatorial; C20 on C19 axial; C24 on C19 equatorial", "energy_above_the_lowest_kj_per_mol": 0.05}
{"conformer": "3", "shape": "C1-S2-C3-O4 41°; S2-C3-O4-C5 67°; C3-O4-C5-C6 164°; C11-C12-S13-H36 55°; N18-C19-C20-F21 171°; S2 on C3 equatorial; O4 on C3 axial; S13 on C12 equatorial; C15 on C14 equatorial; N18 on C19 equatorial; C20 on C19 axial; C12 on C14 equatorial; C20 on C19 axial; C24 on C19 equatorial", "energy_above_the_lowest_kj_per_mol": 3.33}
{"conformer": "4", "shape": "C1-S2-C3-O4 88°; S2-C3-O4-C5 -57°; C3-O4-C5-C6 96°; C11-C12-S13-H36 165°; N18-C19-C20-F21 159°; S2 on C3 equatorial; O4 on C3 axial; S13 on C12 equatorial; C15 on C14 equatorial; N18 on C19 equatorial; C20 on C19 axial; C12 on C14 equatorial; C20 on C19 axial; C24 on C19 equatorial", "energy_above_the_lowest_kj_per_mol": 5.33}
{"conformer": "5", "shape": "C1-S2-C3-O4 50°; S2-C3-O4-C5 72°; C3-O4-C5-C6 163°; C11-C12-S13-H36 -68°; N18-C19-C20-F21 71°", "energy_above_the_lowest_kj_per_mol": 11.13}

**CS[C@]1(Oc2ccccc2)C[C@H](S)[C@@H]2COCN[C@]2(C(F)(F)F)C1**

{"conformer": "1", "shape": "C1-S2-C3-O4 -42°; S2-C3-O4-C5 -76°; C3-O4-C5-C6 33°; C11-C12-S13-H36 71°; N18-C19-C20-F21 48°; S2 on C3 equatorial; O4 on C3 axial; S13 on C12 equatorial; C15 on C14 axial; N18 on C19 equatorial; C20 on C19 axial; C12 on C14 equatorial; C20 on C19 equatorial; C24 on C19 axial", "energy_above_the_lowest_kj_per_mol": 0.00}
{"conformer": "2", "shape": "C1-S2-C3-O4 41°; S2-C3-O4-C5 67°; C3-O4-C5-C6 166°; C11-C12-S13-H36 -51°; N18-C19-C20-F21 173°; S2 on C3 equatorial; O4 on C3 axial; S13 on C12 equatorial; C15 on C14 axial; N18 on C19 equatorial; C20 on C19 axial; C12 on C14 equatorial; C20 on C19 equatorial; C24 on C19 axial", "energy_above_the_lowest_kj_per_mol": 1.30}
{"conformer": "3", "shape": "C1-S2-C3-O4 -59°; S2-C3-O4-C5 -66°; C3-O4-C5-C6 -93°; C11-C12-S13-H36 175°; N18-C19-C20-F21 63°", "energy_above_the_lowest_kj_per_mol": 6.74}
{"conformer": "4", "shape": "C1-S2-C3-O4 61°; S2-C3-O4-C5 74°; C3-O4-C5-C6 -20°; C11-C12-S13-H36 74°; N18-C19-C20-F21 63°", "energy_above_the_lowest_kj_per_mol": 7.45}
{"conformer": "5", "shape": "C1-S2-C3-O4 -45°; S2-C3-O4-C5 -63°; C3-O4-C5-C6 -172°; C11-C12-S13-H36 74°; N18-C19-C20-F21 -58°", "energy_above_the_lowest_kj_per_mol": 8.99}

**CS[C@]1(Oc2ccccc2)C[C@H](S)[C@@H]2COCN[C@@]2(C(F)(F)F)C1**

{"conformer": "1", "shape": "C1-S2-C3-O4 -53°; S2-C3-O4-C5 -82°; C3-O4-C5-C6 38°; C11-C12-S13-H36 -61°; N18-C19-C20-F21 173°", "energy_above_the_lowest_kj_per_mol": 0.00}
{"conformer": "2", "shape": "C1-S2-C3-O4 -55°; S2-C3-O4-C5 -82°; C3-O4-C5-C6 -144°; C11-C12-S13-H36 151°; N18-C19-C20-F21 -65°", "energy_above_the_lowest_kj_per_mol": 2.30}
{"conformer": "3", "shape": "C1-S2-C3-O4 41°; S2-C3-O4-C5 79°; C3-O4-C5-C6 -40°; C11-C12-S13-H36 50°; N18-C19-C20-F21 52°", "energy_above_the_lowest_kj_per_mol": 6.49}
{"conformer": "4", "shape": "C1-S2-C3-O4 175°; S2-C3-O4-C5 -88°; C3-O4-C5-C6 -142°; C11-C12-S13-H36 -62°; N18-C19-C20-F21 171°", "energy_above_the_lowest_kj_per_mol": 8.77}
{"conformer": "5", "shape": "C1-S2-C3-O4 166°; S2-C3-O4-C5 84°; C3-O4-C5-C6 -41°; C11-C12-S13-H36 -62°; N18-C19-C20-F21 172°", "energy_above_the_lowest_kj_per_mol": 10.92}